# Deprotonation enthalpies (computed, gas phase, 298.15 K, machine-learned potential, ±2 kJ/mol)

## N#Cc1cccnc1C(=O)O

ion formed: atom | deprotonation enthalpy (kJ/mol)
- N#Cc1cccnc1C(=O)[O-]: O | 1399.1

## N#Cc1cccnc1O

- N#Cc1cccnc1[O-]: O | 1388.3